## Effects of one substituent (computed, gas phase, 298.15 K, machine-learned potential, ±0.6 kcal/mol)

### Bond dissociation enthalpy

substituent,molecule,product,bond dissociation enthalpy (kcal/mol)
hydroxymethyl,COC(=O)CCCCCCO,COC(=O)CCC[CH]CCO + [H],95.5
bromo,COC(=O)CCCCCBr,COC(=O)CCC[CH]CBr + [H],96.0
acetyl,COC(=O)CCCCCC(C)=O,COC(=O)CCC[CH]CC(C)=O + [H],96.2
methylsulfonyl,COC(=O)CCCCCS(C)(=O)=O,COC(=O)CCC[CH]CS(C)(=O)=O + [H],97.1
benzyl,COC(=O)CCCCCCc1ccccc1,COC(=O)CCC[CH]CCc1ccccc1 + [H],97.2
carbamoyl,COC(=O)CCCCCC(N)=O,COC(=O)CCC[CH]CC(N)=O + [H],97.3
methylthio,COC(=O)CCCCCSC,COC(=O)CCC[CH]CSC + [H],97.4
amino,COC(=O)CCCCCN,COC(=O)CCC[CH]CN + [H],97.9
vinyl,C=CCCCCCC(=O)OC,C=CC[CH]CCCC(=O)OC + [H],97.9
chloro,COC(=O)CCCCCCl,COC(=O)CCC[CH]CCl + [H],98.1
isopropyl,COC(=O)CCCCCC(C)C,COC(=O)CCC[CH]CC(C)C + [H],98.2
mercapto,COC(=O)CCCCCS,COC(=O)CCC[CH]CS + [H],98.3
aminomethyl,COC(=O)CCCCCCN,COC(=O)CCC[CH]CCN + [H],98.5
cyano,COC(=O)CCCCCC#N,COC(=O)CCC[CH]CC#N + [H],98.5
dimethylamino,COC(=O)CCCCCN(C)C,COC(=O)CCC[CH]CN(C)C + [H],98.5
tert-butyl,COC(=O)CCCCCC(C)(C)C,COC(=O)CCC[CH]CC(C)(C)C + [H],98.6
carboxy,COC(=O)CCCCCC(=O)O,COC(=O)CCC[CH]CC(=O)O + [H],98.6
hydroxy,COC(=O)CCCCCO,COC(=O)CCC[CH]CO + [H],98.6
H,CCCCCC(=O)OC,C[CH]CCCC(=O)OC + [H],98.9
ethyl,CCCCCCCC(=O)OC,CCC[CH]CCCC(=O)OC + [H],99.0
phenyl,COC(=O)CCCCCc1ccccc1,COC(=O)CCC[CH]Cc1ccccc1 + [H],99.1
methyl,CCCCCCC(=O)OC,CC[CH]CCCC(=O)OC + [H],99.1
formyl,COC(=O)CCCCCC=O,COC(=O)CCC[CH]CC=O + [H],99.1
cyclopropyl,COC(=O)CCCCCC1CC1,COC(=O)CCC[CH]CC1CC1 + [H],99.1
fluoro,COC(=O)CCCCCF,COC(=O)CCC[CH]CF + [H],99.5
acetamido,COC(=O)CCCCCNC(C)=O,COC(=O)CCC[CH]CNC(C)=O + [H],99.6
trifluoromethyl,COC(=O)CCCCCC(F)(F)F,COC(=O)CCC[CH]CC(F)(F)F + [H],99.6
nitro,COC(=O)CCCCC[N+](=O)[O-],COC(=O)CCC[CH]C[N+](=O)[O-] + [H],99.6
methoxycarbonyl,COC(=O)CCCCCC(=O)OC,COC(=O)C[CH]CCCC(=O)OC + [H],99.7
methoxy,COCCCCCC(=O)OC,COC[CH]CCCC(=O)OC + [H],99.9
acetoxy,COC(=O)CCCCCOC(C)=O,COC(=O)CCC[CH]COC(C)=O + [H],100.2
ethynyl,C#CCCCCCC(=O)OC,C#CC[CH]CCCC(=O)OC + [H],100.3

### Hydrolysis of the C(=O)-O bond with O

substituent,molecule,product,reaction enthalpy (kcal/mol)
phenoxy,COCC(COc1ccccc1)OC(C)=O,CC(=O)O + COCC(O)COc1ccccc1,1.0
H,COCC(C)OC(C)=O,CC(=O)O + COCC(C)O,1.4
trifluoromethoxy,COCC(COC(F)(F)F)OC(C)=O,CC(=O)O + COCC(O)COC(F)(F)F,1.4
bromo,COCC(CBr)OC(C)=O,CC(=O)O + COCC(O)CBr,1.4
methyl,CCC(COC)OC(C)=O,CC(=O)O + CCC(O)COC,1.6
trimethylsilyl,COCC(C[Si](C)(C)C)OC(C)=O,CC(=O)O + COCC(O)C[Si](C)(C)C,1.7
4-pyridyl,COCC(Cc1ccncc1)OC(C)=O,CC(=O)O + COCC(O)Cc1ccncc1,2.2
4-chlorophenyl,COCC(Cc1ccc(Cl)cc1)OC(C)=O,CC(=O)O + COCC(O)Cc1ccc(Cl)cc1,2.3